Calculated isomers (gas phase, 298.15 K, ±1.1 kJ/mol)

**C18H31NO**

isomer	ΔH relative to the lowest isomer listed (kJ/mol)
CC[C@@]12CCC[C@H]1CC[C@@]2(CC1CCCCC1)C(N)=O	52.4
CC[C@@]12CCC[C@H]1CC[C@]2(CC1CCCCC1)C(N)=O	43.7
CC[C@@]12CCC[C@@H]1CC[C@@]2(CC1CCCCC1)C(N)=O	6.1
CC[C@@]12CCC[C@@H]1CC[C@]2(CC1CCCCC1)C(N)=O	0.0

**C10H11N**

isomer	ΔH relative to the lowest isomer listed (kJ/mol)
CC#C[C@@H]1C=CCC[C@@H]1C#N	1.9
CC#C[C@@H]1C=CCC[C@H]1C#N	0.0

**C13H11ClOS**

isomer	ΔH relative to the lowest isomer listed (kJ/mol)
O/C(=C/c1cccs1)Cc1ccc(Cl)cc1	11.3
O/C(=C\c1cccs1)Cc1ccc(Cl)cc1	0.0